# Molecules heated until they break, 1.5 ps at each temperature, computed

| SMILES | first breaks at (K) | bonds broken | pieces |
| --- | --- | --- | --- |
| c1ccc(POC2C(OPc3ccccc3)C(OPc3ccccc3)C2OPc2ccccc2)cc1 | 4000 | 2 C–C and O–P | C14H14O2P2, C8H8O2P and C6H6P |
| O=CC#CBBC12CC(BBC#CC=O)(C1)C2 | 4000 | B–C, 4 B–H, 3 C–C and 3 C–H | C10H8B4O, CO, H2 and 2 H |
| CONNC1COC(NNOC)COC(NNOC)CO1 | 2500 | C–H, N–H and 2 N–O | C7H17N6O4, CH3O, CH2O and 2 H |
| O=C(O)C12CC(B3NBNB(NN[N+](=O)[O-])N3)(C1)C2 | 3200 | 2 C–C and N–N | C6H13B3N5O2 and NO2 |
| CONOC(=O)SB1N(N)B(C=CF)NB(OC)N1NNP | 2500 | C–S, N–N, N–O and P–H | C3H10B3FN5OS, CH4NO, PH2N and CO2 (carbon dioxide) |
| B/C=C/PSSc1cc(NNC=C)c([SiH2]C#CC2CCCCC2)c(N=[N+]=[N-])c1C12CC(C(=O)O/N=N/S)(C1)C2 | 1800 | 2 C–C, N–O and N–S | C23H30BN5PS2Si, CO2, N2 (nitrogen) and HS |
| [SiH3]c1cc([SiH3])c([SiH3])c([SiH3])c1 | 3200 | 2 Si–H | C6H12Si4 and H2 |
| ClBC1CC(BCl)CC(BCl)C1 | 4000 | B–C, 2 C–C and 2 C–H | C5H7BCl, CH3BCl and BH2Cl |
| O=COOC1CC(OOC=O)C1OOC=O | 2500 | 2 C–C, 4 C–H and 3 O–O | C3H4O2, 3 CO2, CO (carbon monoxide), H2 (hydrogen) and 2 H |
| [N-]=[N+]=NSSOC(=O)OCOC(=O)OSSN=[N+]=[N-] | 2500 | 2 N–S | C3H2N3O6S4 and N3 |
| c1ccc(OCC2CC23CC3COc2ccccc2)cc1 | 3200 | 2 C–C and C–O | C13H15O and C6H5O |
| BrNCNN[PH]1=N[PH](NNCNBr)=NP(NNCNBr)(NNCNBr)=N1 | 2500 | Br–N and C–N | C3H19Br3N14P3, CH3N and Br |